## Computed vibrations (gas phase, harmonic)

### COc1cccc(C(=O)CS(C)(=O)=O)c1, C10H12O4S

Vibrational wavenumbers, cm⁻¹: 30, 32, 58, 100, 121, 146, 159, 190, 222, 242, 266, 286, 302, 346, 386, 417, 450, 453, 476, 499, 538, 562, 622, 670, 694, 720, 757, 803, 833, 878, 898, 920, 934, 978, 988, 999, 1013, 1043, 1079, 1108, 1145, 1176, 1182, 1187, 1218, 1241, 1278, 1315, 1338, 1360, 1368, 1376, 1446, 1457, 1460, 1462, 1490, 1509, 1517, 1534, 1635, 1650, 1726, 3026, 3066, 3085, 3098, 3154, 3164, 3171, 3187, 3193, 3209, 3219, 3238
Zero-point energy: 551 kJ/mol
Entropy at 298.15 K (vibrations below 60 cm^-1 counted as 60): 507.3 J/(mol K)
Rotational constants (GHz): 0.875, 0.365, 0.276

### COc1cccc(C(=O)CSC)c1, C10H12O2S

Vibrational wavenumbers, cm⁻¹: 27, 43, 76, 99, 132, 152, 156, 171, 218, 274, 284, 300, 374, 432, 458, 476, 539, 566, 593, 673, 695, 711, 737, 782, 820, 888, 894, 904, 916, 984, 992, 1011, 1013, 1073, 1084, 1107, 1158, 1183, 1183, 1214, 1241, 1274, 1312, 1320, 1364, 1366, 1457, 1468, 1473, 1489, 1491, 1507, 1516, 1528, 1639, 1646, 1724, 3027, 3049, 3076, 3097, 3140, 3143, 3152, 3162, 3192, 3208, 3218, 3229
Zero-point energy: 526 kJ/mol
Entropy at 298.15 K (vibrations below 60 cm^-1 counted as 60): 482.2 J/(mol K)
Rotational constants (GHz): 1.391, 0.374, 0.321

### CS(=O)(=O)CC(=O)c1cccc(N)c1, C9H11NO3S

Vibrational wavenumbers, cm⁻¹: 32, 36, 62, 124, 155, 167, 198, 227, 256, 267, 291, 346, 368, 398, 417, 451, 479, 499, 530, 536, 603, 644, 675, 694, 724, 758, 798, 833, 886, 911, 913, 934, 978, 988, 993, 1013, 1043, 1091, 1134, 1150, 1184, 1188, 1238, 1275, 1343, 1347, 1356, 1360, 1377, 1447, 1457, 1461, 1491, 1534, 1636, 1654, 1672, 1725, 3067, 3087, 3155, 3172, 3175, 3187, 3195, 3198, 3220, 3569, 3671
Zero-point energy: 509 kJ/mol
Entropy at 298.15 K (vibrations below 60 cm^-1 counted as 60): 484.1 J/(mol K)
Rotational constants (GHz): 1.169, 0.384, 0.312

### CS(=O)(=O)CC(=O)c1cccc(S)c1, C9H10O3S2

Vibrational wavenumbers, cm⁻¹: 25, 34, 59, 125, 130, 144, 162, 185, 193, 223, 268, 321, 347, 386, 406, 419, 452, 479, 500, 518, 603, 666, 689, 692, 740, 788, 816, 845, 910, 918, 930, 938, 980, 989, 996, 1015, 1054, 1116, 1125, 1157, 1189, 1196, 1241, 1301, 1318, 1346, 1359, 1381, 1444, 1457, 1461, 1468, 1511, 1624, 1635, 1726, 2718, 3066, 3089, 3158, 3172, 3185, 3186, 3198, 3204, 3222
Zero-point energy: 462 kJ/mol
Entropy at 298.15 K (vibrations below 60 cm^-1 counted as 60): 499.2 J/(mol K)
Rotational constants (GHz): 1.433, 0.256, 0.231

### CS(=O)(=O)CC(=O)c1cccc([N+](=O)[O-])c1, C9H9NO5S

Vibrational wavenumbers, cm⁻¹: 23, 37, 44, 64, 122, 143, 157, 182, 188, 221, 268, 298, 341, 381, 404, 416, 442, 466, 496, 510, 536, 594, 662, 683, 683, 731, 753, 790, 813, 836, 894, 920, 953, 961, 981, 989, 1010, 1018, 1055, 1104, 1118, 1155, 1189, 1195, 1240, 1298, 1317, 1347, 1360, 1382, 1386, 1448, 1458, 1462, 1475, 1518, 1596, 1630, 1665, 1734, 3065, 3088, 3157, 3172, 3184, 3207, 3222, 3235, 3237
Zero-point energy: 471 kJ/mol
Entropy at 298.15 K (vibrations below 60 cm^-1 counted as 60): 513.0 J/(mol K)
Rotational constants (GHz): 1.283, 0.225, 0.203

### CS(=O)(=O)c1cccc(C(=O)CC=O)c1, C10H10O4S

Vibrational wavenumbers, cm⁻¹: 26, 39, 54, 76, 106, 119, 147, 210, 224, 243, 267, 293, 317, 360, 403, 429, 453, 495, 500, 536, 553, 599, 679, 691, 724, 771, 820, 834, 910, 929, 956, 974, 979, 981, 1014, 1020, 1055, 1086, 1105, 1134, 1178, 1182, 1198, 1269, 1304, 1326, 1349, 1355, 1382, 1415, 1447, 1460, 1464, 1480, 1516, 1624, 1645, 1733, 1778, 2962, 3056, 3084, 3154, 3163, 3172, 3198, 3210, 3212, 3217
Zero-point energy: 488 kJ/mol
Entropy at 298.15 K (vibrations below 60 cm^-1 counted as 60): 506.1 J/(mol K)
Rotational constants (GHz): 0.853, 0.385, 0.292